Enthalpies of homolysis (computed, isolated molecules, 298.15 K, some bonds left out, ±2 kJ/mol)

CC(=O)C1COC(=O)C1N

bond: radicals formed; enthalpy of homolysis (kJ/mol)
N-H: CC(=O)C1COC(=O)C1[NH] + hydrogen atom ([H]); 421.4
C-H: CC(=O)C1[CH]OC(=O)C1N + hydrogen atom ([H]); 407.2
C-H: [CH2]C(=O)C1COC(=O)C1N + hydrogen atom ([H]); 402.0
C-H: CC(=O)[C]1COC(=O)C1N + hydrogen atom ([H]); 386.3
C-C: methyl radical ([CH3]) + NC1C(=O)OCC1[C]=O; 361.9
C-N: CC(=O)C1[CH]C(=O)OC1 + amino radical ([NH2]); 347.7
C-C: acetyl radical (C[C]=O) + NC1[CH]COC1=O; 347.5
C-H: CC(=O)C1COC(=O)[C]1N + hydrogen atom ([H]); 340.5

COc1cccc(C(=O)CC(C)(C)C)c1

C-H: COc1[c]ccc(C(=O)CC(C)(C)C)c1 + hydrogen atom ([H]); 474.8
C-H: COc1c[c]cc(C(=O)CC(C)(C)C)c1 + hydrogen atom ([H]); 471.8
C-H: COc1cc[c]c(C(=O)CC(C)(C)C)c1 + hydrogen atom ([H]); 470.0
C-H: COc1[c]c(C(=O)CC(C)(C)C)ccc1 + hydrogen atom ([H]); 468.5
C-O: methoxy radical (C[O]) + CC(C)(C)CC(=O)c1c[c]ccc1; 428.8
C-H: [CH2]C(C)(C)CC(=O)c1cccc(OC)c1 + hydrogen atom ([H]); 428.3
C-H: [CH2]Oc1cccc(C(=O)CC(C)(C)C)c1 + hydrogen atom ([H]); 410.8
C-C: COc1c[c]ccc1 + CC(C)(C)C[C]=O; 406.1
C-H: COc1cccc(C(=O)[CH]C(C)(C)C)c1 + hydrogen atom ([H]); 386.8
C-C: COc1cccc(C(=O)C[C](C)C)c1 + methyl radical ([CH3]); 359.5
C-C: COc1cccc([C]=O)c1 + [CH2]C(C)(C)C; 350.9
C-C: [CH2]C(=O)c1cccc(OC)c1 + tert-butyl radical (C[C](C)C); 336.6
C-O: methyl radical ([CH3]) + CC(C)(C)CC(=O)c1cccc([O])c1; 277.4

CS(=O)(=O)CNCc1ccccc1

C-H: CS(=O)(=O)CNCc1cc[c]cc1 + hydrogen atom ([H]); 472.5
C-H: CS(=O)(=O)CNCc1c[c]ccc1 + hydrogen atom ([H]); 471.1
C-H: CS(=O)(=O)CNCc1[c]cccc1 + hydrogen atom ([H]); 470.8
C-H: [CH2]S(=O)(=O)CNCc1ccccc1 + hydrogen atom ([H]); 438.4
N-H: CS(=O)(=O)C[N]Cc1ccccc1 + hydrogen atom ([H]); 403.9
C-C: [CH2]NCS(C)(=O)=O + phenyl radical ([c]1ccccc1); 399.5
C-H: CS(=O)(=O)[CH]NCc1ccccc1 + hydrogen atom ([H]); 372.2
C-N: [CH2]S(C)(=O)=O + [NH]Cc1ccccc1; 366.0
C-H: CS(=O)(=O)CN[CH]c1ccccc1 + hydrogen atom ([H]); 340.1
C-N: CS(=O)(=O)C[NH] + benzyl radical ([CH2]c1ccccc1); 304.0
C-S: methyl radical ([CH3]) + O=[S](=O)CNCc1ccccc1; 280.3
C-S: C[S](=O)=O + [CH2]NCc1ccccc1; 275.3

C=CC1CCC=CC1S

C-H: [CH]=CC1CCC=CC1S + hydrogen atom ([H]); 465.1
C-H: C=CC1CCC=[C]C1S + hydrogen atom ([H]); 461.3
C-H: C=CC1CC[C]=CC1S + hydrogen atom ([H]); 459.0
C-H: C=[C]C1CCC=CC1S + hydrogen atom ([H]); 451.5
C-H: C=CC1[CH]CC=CC1S + hydrogen atom ([H]); 415.4
C-C: vinyl radical ([CH]=C) + SC1[CH]CCC=C1; 410.3
S-H: C=CC1CCC=CC1[S] + hydrogen atom ([H]); 362.5
C-H: C=CC1C[CH]C=CC1S + hydrogen atom ([H]); 348.5
C-H: C=C[C]1CCC=CC1S + hydrogen atom ([H]); 347.9
C-H: C=CC1CCC=C[C]1S + hydrogen atom ([H]); 335.8
C-S: C=CC1[CH]C=CCC1 + sulfanyl radical ([SH]); 249.5

CSCC=NCNC(C)=O

N-H: CSCC=NC[N]C(C)=O + hydrogen atom ([H]); 455.1
C-H: CSC[C]=NCNC(C)=O + hydrogen atom ([H]); 416.8
C-H: [CH2]C(=O)NCN=CCSC + hydrogen atom ([H]); 411.8
C-N: CSCC=NC[NH] + acetyl radical (C[C]=O); 406.9
C-H: [CH2]SCC=NCNC(C)=O + hydrogen atom ([H]); 397.1
C-C: CSCC=NCN[C]=O + methyl radical ([CH3]); 372.5
C-C: [CH2]SC + [CH]=NCNC(C)=O; 362.2
C-N: [CH2]N=CCSC + CC([NH])=O; 360.3
C-H: CS[CH]C=NCNC(C)=O + hydrogen atom ([H]); 358.3
C-H: CSCC=N[CH]NC(C)=O + hydrogen atom ([H]); 335.9
C-S: methyl radical ([CH3]) + CC(=O)NCN=CC[S]; 316.5
C-N: CSCC=[N] + [CH2]NC(C)=O; 299.6
C-S: C[S] + [CH2]C=NCNC(C)=O; 267.7

CSC1CCN(Cl)C1

C-H: CSC1[CH]CN(Cl)C1 + hydrogen atom ([H]); 408.6
C-H: [CH2]SC1CCN(Cl)C1 + hydrogen atom ([H]); 392.7
C-H: CS[C]1CCN(Cl)C1 + hydrogen atom ([H]); 382.2
C-S: methyl radical ([CH3]) + [S]C1CCN(Cl)C1; 311.5
C-S: C[S] + ClN1C[CH]CC1; 295.8
Cl-N: CSC1CC[N]C1 + chlorine atom ([Cl]); 232.7